Distorted molecules, calculated forces (eV/Å, ±0.009) and positions (Å). Atoms in the order of the SMILES, hydrogens last

# CN(C)/C=C\c1ccc([N+](=O)[O-])cc1

Energy above the relaxed shape: 2.960 eV

atom Fx Fy Fz x y z
C1 -0.995 -2.517 -2.912 0.692 -3.361 1.773
N2 1.038 1.138 4.676 0.332 -2.148 1.055
C3 -4.140 1.765 -2.731 -0.332 -2.410 -0.108
C4 1.845 -5.240 -1.272 -0.273 -1.175 1.978
C5 -1.778 8.100 -0.622 -0.611 0.001 1.671
C6 4.041 -5.563 -0.236 -0.330 0.936 0.483
C7 -4.883 1.531 3.593 -1.042 2.018 0.168
C8 1.828 3.305 -2.948 -0.874 2.793 -0.886
C9 -7.106 3.010 2.296 0.304 2.529 -1.738
N10 1.694 0.485 -0.178 0.455 3.353 -2.838
O11 -2.631 2.658 -0.160 -0.200 4.332 -2.938
O12 2.222 -1.097 -2.148 1.372 3.117 -3.562
C13 5.067 -6.154 2.974 0.923 1.425 -1.605
C14 -4.324 5.289 -1.515 0.761 0.584 -0.402
H15 1.266 0.319 1.106 1.225 -3.147 2.643
H16 1.288 0.581 -0.771 -0.255 -3.935 2.127
H17 -1.457 1.570 2.354 1.311 -4.057 0.975
H18 0.550 -0.771 -0.612 0.313 -2.802 -0.853
H19 1.282 0.592 -0.187 -1.281 -3.058 0.015
H20 0.578 -1.902 0.774 -0.715 -1.402 -0.569
H21 0.137 -0.925 0.426 -0.480 -1.438 2.991
H22 0.429 -0.766 -1.138 -1.069 0.590 2.529
H23 1.519 -0.379 -1.364 -1.920 2.269 0.892
H24 0.910 -1.749 0.110 -1.468 3.756 -1.041
H25 -0.652 -0.097 -0.108 1.820 1.225 -2.201
H26 2.270 -3.184 0.595 1.337 -0.211 -0.258

Bond to hydrogen, length, relaxed length, force on H away from its neighbour:
C1–H15 1.042 1.086 1.636
C1–H16 1.163 1.098 -1.571
C1–H17 1.227 1.089 -3.158
C3–H18 1.061 1.088 1.049
C3–H19 1.156 1.096 -1.405
C3–H20 1.173 1.083 -2.128
C4–H21 1.067 1.086 0.606
C5–H22 1.137 1.083 -1.428
C7–H23 1.165 1.081 -2.073
C8–H24 1.142 1.078 -1.963
C13–H25 1.095 1.079 -0.457
C14–H26 0.992 1.080 3.955

# F/C=C\C=C/[SiH3]

Energy above the relaxed shape: 0.162 eV

atom Fx Fy Fz x y z
F1 0.235 0.032 -0.003 1.979 1.714 2.052
C2 -0.007 0.234 -0.205 0.878 0.973 2.190
C3 -0.241 -0.547 -0.481 0.276 0.402 1.154
C4 0.308 0.318 -1.977 0.793 0.440 -0.207
C5 0.645 0.679 2.661 0.218 -0.123 -1.343
Si6 0.320 -0.762 -1.421 -1.330 -1.117 -1.382
H7 -0.128 -0.014 0.477 0.528 0.935 3.196
H8 0.313 0.184 -0.132 -0.630 -0.163 1.382
H9 -1.095 -0.798 0.456 1.734 1.042 -0.379
H10 0.182 0.107 -0.473 0.772 0.006 -2.249
H11 -0.175 0.538 0.269 -0.992 -2.498 -1.910
H12 -0.282 0.061 0.659 -1.993 -1.274 -0.115
H13 -0.075 -0.031 0.168 -2.235 -0.506 -2.384

Bond to hydrogen, length, relaxed length, force on H away from its neighbour:
C2–H7 1.066 1.078 0.493
C3–H8 1.092 1.080 -0.383
C4–H9 1.130 1.084 -1.406
C5–H10 1.070 1.086 0.508
Si6–H11 1.517 1.477 -0.623
Si6–H12 1.439 1.474 0.704
Si6–H13 1.482 1.476 -0.081

# O=CC(C=O)/C=C/c1ccc([N+](=O)[O-])cc1

Energy above the relaxed shape: 0.685 eV

atom Fx Fy Fz x y z
O1 0.250 -0.159 -0.714 2.627 2.372 -3.445
C2 -0.465 0.766 0.931 2.580 1.862 -2.364
C3 -2.134 0.389 -1.519 1.715 2.426 -1.239
C4 -1.692 -1.138 -0.109 1.049 3.762 -1.695
O5 1.768 -0.510 0.322 -0.160 3.963 -1.760
C6 -0.943 0.382 -1.134 0.690 1.402 -0.856
C7 1.432 0.147 1.122 0.803 0.577 0.168
C8 0.119 -0.663 0.810 -0.092 -0.481 0.583
C9 -0.299 -1.658 1.962 -1.228 -0.825 -0.170
C10 3.245 0.147 3.306 -2.087 -1.841 0.229
C11 -1.750 1.146 -2.681 -1.735 -2.530 1.477
N12 0.386 1.555 -1.750 -2.642 -3.579 1.925
O13 0.510 -1.904 2.968 -2.334 -4.121 2.924
O14 -1.085 -0.288 -0.712 -3.617 -3.814 1.254
C15 2.154 2.118 -1.786 -0.681 -2.201 2.250
C16 -1.882 -0.720 -0.525 0.211 -1.176 1.769
H17 0.283 -0.411 -0.299 3.150 0.988 -2.044
H18 1.132 0.225 1.499 2.348 2.665 -0.443
H19 0.651 0.797 -0.184 1.741 4.506 -2.027
H20 0.672 0.168 0.225 -0.207 1.342 -1.498
H21 -0.452 -0.233 -0.274 1.686 0.726 0.816
H22 -0.439 1.189 -1.954 -1.457 -0.302 -1.021
H23 -1.805 -0.580 -1.197 -2.956 -2.095 -0.247
H24 0.037 -0.921 1.487 -0.385 -2.729 3.091
H25 0.307 0.156 0.207 1.093 -0.944 2.327

Bond to hydrogen, length, relaxed length, force on H away from its neighbour:
C2–H17 1.091 1.104 0.389
C3–H18 1.045 1.096 1.879
C4–H19 1.069 1.101 1.033
C6–H20 1.105 1.081 -0.686
C7–H21 1.105 1.086 -0.553
C9–H22 1.025 1.080 2.328
C10–H23 1.023 1.079 2.235
C15–H24 1.036 1.078 1.687
C16–H25 1.069 1.082 0.395

# O=Cc1ccc(-c2ccccc2)cc1

Energy above the relaxed shape: 10.363 eV

atom Fx Fy Fz x y z
O1 -1.895 -0.321 3.132 5.251 1.062 -0.151
C2 -0.234 -1.014 -4.531 4.467 0.801 0.791
C3 6.951 -0.473 12.814 2.863 0.437 0.392
C4 -2.553 0.903 -5.296 2.164 0.120 1.559
C5 0.395 -3.037 5.387 0.770 0.069 1.343
C6 7.187 2.147 -6.318 0.168 0.025 0.185
C7 -12.898 -4.527 -2.472 -1.098 0.035 -0.073
C8 0.929 -7.422 7.624 -1.926 0.838 -1.028
C9 -6.644 -6.447 3.860 -3.127 0.571 -1.381
C10 0.149 2.508 -4.532 -3.884 -0.625 -0.550
C11 -6.315 0.677 -0.481 -3.165 -1.540 0.221
C12 3.783 8.285 -2.652 -1.901 -1.335 0.353
C13 -1.482 -2.821 11.624 1.128 0.274 -1.230
C14 1.925 2.456 -13.127 2.296 0.562 -0.699
H15 -0.714 0.503 -0.934 4.841 0.582 1.843
H16 1.764 -0.424 3.734 2.561 -0.014 2.455
H17 0.872 1.453 -0.887 0.121 -0.369 2.193
H18 6.422 8.623 -6.052 -1.448 1.416 -1.504
H19 -0.218 1.358 -1.381 -3.872 0.975 -1.983
H20 1.669 0.273 1.607 -4.921 -0.823 -1.034
H21 0.923 -0.468 -0.613 -3.810 -2.187 0.840
H22 4.158 -4.191 4.193 -1.291 -1.787 0.916
H23 -3.336 2.171 -6.288 0.630 0.626 -1.944
H24 -0.837 -0.212 1.590 3.033 0.883 -1.568

Bond to hydrogen, length, relaxed length, force on H away from its neighbour:
C2–H15 1.138 1.105 -1.195
C4–H16 0.989 1.084 4.148
C5–H17 1.156 1.082 -1.693
C8–H18 0.888 1.082 12.309
C9–H19 1.040 1.081 1.484
C10–H20 1.161 1.081 -2.206
C11–H21 1.104 1.082 -0.609
C12–H22 0.945 1.082 7.185
C13–H23 0.939 1.081 7.364
C14–H24 1.184 1.081 -1.746

# C=C/C=C(\CN)C(=O)C1CCC1

Energy above the relaxed shape: 0.552 eV

atom Fx Fy Fz x y z
C1 0.030 0.016 -0.031 -1.229 0.397 3.652
C2 -0.004 0.001 0.024 -1.687 0.209 2.407
C3 0.035 0.007 0.056 -0.835 0.346 1.241
C4 -0.113 0.005 -0.018 -1.203 0.175 -0.046
C5 0.447 -0.627 -1.166 -2.589 -0.212 -0.496
N6 -4.840 1.217 8.972 -2.642 -1.619 -1.029
C7 -0.011 -0.011 -0.016 -0.198 0.299 -1.139
O8 0.018 0.031 -0.001 -0.532 0.069 -2.289
C9 0.007 -0.002 -0.010 1.231 0.650 -0.810
C10 -0.013 0.002 -0.024 2.222 0.778 -1.981
C11 0.003 0.035 0.030 3.267 0.021 -1.133
C12 0.009 -0.006 0.001 2.114 -0.504 -0.252
H13 -0.028 -0.013 -0.003 -0.196 0.670 3.832
H14 -0.005 -0.004 0.012 -1.872 0.288 4.512
H15 -0.005 -0.001 0.009 -2.724 -0.062 2.262
H16 -0.001 -0.002 -0.009 0.197 0.596 1.459
H17 -0.062 -0.435 -0.104 -3.311 -0.031 0.297
H18 0.002 0.163 0.059 -2.872 0.418 -1.337
H19 -0.254 0.560 -1.733 -2.367 -2.223 -0.210
H20 4.790 -0.908 -6.053 -2.126 -1.740 -1.745
H21 -0.003 0.006 0.002 1.276 1.517 -0.151
H22 0.004 0.009 0.012 1.875 0.186 -2.826
H23 0.000 -0.017 0.006 2.466 1.781 -2.320
H24 -0.012 -0.017 -0.010 3.905 0.708 -0.578
H25 0.008 -0.007 -0.006 3.889 -0.715 -1.636
H26 0.003 -0.001 -0.001 2.264 -0.551 0.824
H27 -0.003 -0.003 0.002 1.748 -1.468 -0.605

Bond to hydrogen, length, relaxed length, force on H away from its neighbour:
C1–H13 1.084 1.084 -0.030
C1–H14 1.079 1.079 0.013
C2–H15 1.082 1.082 0.004
C3–H16 1.084 1.084 -0.003
C5–H17 1.088 1.088 -0.107
C5–H18 1.088 1.088 0.048
N6–H19 1.054 1.012 -1.734
N6–H20 0.891 1.012 7.763
C9–H21 1.090 1.090 0.006
C10–H22 1.089 1.089 -0.015
C10–H23 1.086 1.086 -0.018
C11–H24 1.090 1.090 -0.023
C11–H25 1.087 1.087 0.012
C12–H26 1.087 1.087 -0.001
C12–H27 1.090 1.090 0.003

# CS(=O)(=O)[C@@](N)(C#N)CS

Energy above the relaxed shape: 0.169 eV

atom Fx Fy Fz x y z
C1 -0.013 0.021 0.013 1.910 0.981 1.179
S2 -0.022 0.012 -0.031 0.990 0.981 -0.321
O3 -0.014 -0.001 0.023 1.807 0.448 -1.374
O4 0.017 -0.027 0.010 0.334 2.242 -0.480
C5 0.004 0.022 0.082 -0.305 -0.291 -0.055
N6 -2.513 0.763 3.521 0.394 -1.546 0.110
C7 -0.060 0.030 0.089 -1.030 0.037 1.176
N8 0.043 -0.015 -0.069 -1.622 0.295 2.136
C9 0.023 -0.032 -0.011 -1.256 -0.186 -1.263
S10 -0.007 0.006 0.004 -2.543 -1.453 -1.234
H11 0.005 -0.003 0.001 2.734 1.668 1.005
H12 0.006 -0.003 -0.007 1.273 1.340 1.983
H13 0.004 -0.009 0.000 2.269 -0.026 1.366
H14 2.534 -0.809 -3.697 0.897 -1.708 -0.659
H15 0.003 0.033 0.079 -0.285 -2.292 0.211
H16 -0.011 0.002 0.003 -0.674 -0.363 -2.167
H17 -0.003 0.011 -0.002 -1.692 0.807 -1.321
H18 0.005 -0.002 -0.006 -3.248 -0.924 -0.226

Bond to hydrogen, length, relaxed length, force on H away from its neighbour:
C1–H11 1.087 1.087 0.002
C1–H12 1.087 1.087 -0.010
C1–H13 1.085 1.085 0.010
N6–H14 0.933 1.014 4.553
N6–H15 1.014 1.014 -0.018
C9–H16 1.090 1.090 -0.009
C9–H17 1.086 1.086 0.011
S10–H18 1.339 1.339 -0.008

# CS/C=C/C=C/Cc1ccccc1

Energy above the relaxed shape: 2.732 eV

atom Fx Fy Fz x y z
C1 1.431 -2.654 0.209 5.054 -0.810 -1.384
S2 0.250 -1.265 -1.302 3.722 -1.655 -2.156
C3 -1.388 -0.561 -4.809 2.414 -1.007 -1.286
C4 -2.865 0.556 1.397 1.238 -0.852 -1.896
C5 6.980 0.017 4.866 -0.043 -0.435 -1.173
C6 -3.428 0.570 -3.755 -1.218 -0.306 -1.613
C7 -0.721 -0.894 0.443 -2.428 0.195 -0.909
C8 0.517 -2.593 0.868 -2.229 0.503 0.541
C9 -1.490 2.338 -10.799 -1.798 1.708 1.020
C10 0.625 -3.222 9.471 -1.595 2.096 2.182
C11 0.316 2.042 0.391 -1.717 1.030 3.210
C12 1.305 4.399 -3.756 -2.111 -0.239 2.853
C13 -0.918 1.487 -0.029 -2.263 -0.506 1.489
H14 0.189 0.462 -0.310 5.076 -1.050 -0.314
H15 -0.481 0.182 0.629 5.962 -1.208 -1.892
H16 -0.063 2.704 -0.017 4.988 0.174 -1.651
H17 0.422 0.945 5.098 2.615 -0.919 -0.335
H18 0.440 -0.009 -0.603 1.062 -1.099 -2.922
H19 -0.561 -0.704 -2.544 0.177 -0.151 -0.023
H20 -0.473 0.129 0.828 -1.304 -0.521 -2.707
H21 0.194 0.185 0.516 -3.206 -0.575 -1.076
H22 0.068 0.858 -0.778 -2.871 1.056 -1.355
H23 0.185 -1.049 1.233 -1.766 2.508 0.182
H24 0.730 2.667 0.491 -1.312 3.007 2.524
H25 -0.344 -0.376 -1.092 -1.497 1.301 4.275
H26 -0.501 -4.068 3.828 -2.178 -0.953 3.501
H27 -0.419 -2.146 -0.474 -2.641 -1.412 1.177

Bond to hydrogen, length, relaxed length, force on H away from its neighbour:
C1–H14 1.097 1.088 -0.400
C1–H15 1.114 1.088 -0.744
C1–H16 1.022 1.086 2.613
C3–H17 0.976 1.084 5.140
C4–H18 1.070 1.084 0.508
C5–H19 1.205 1.085 -2.697
C6–H20 1.118 1.085 -0.798
C7–H21 1.107 1.093 -0.343
C7–H22 1.066 1.094 0.990
C9–H23 1.159 1.083 -1.610
C10–H24 1.013 1.081 2.767
C11–H25 1.121 1.081 -1.196
C12–H26 0.967 1.081 5.606
C13–H27 1.030 1.082 2.185

# CC#C[C@@H](C=O)/C=C\Oc1ccccc1

Energy above the relaxed shape: 2.344 eV

atom Fx Fy Fz x y z
C1 6.387 2.147 -6.709 1.267 -2.393 4.813
C2 -1.378 3.683 -3.213 1.019 -1.298 3.774
C3 1.237 -6.288 5.388 0.744 -0.371 2.928
C4 0.526 3.174 -2.869 0.346 0.569 1.974
C5 -2.682 -1.172 3.880 0.298 1.945 2.661
O6 1.630 1.467 -1.755 0.810 2.982 2.452
C7 -1.744 0.541 5.533 1.409 0.685 0.819
C8 -1.151 -2.348 -9.040 1.081 0.364 -0.340
O9 2.453 0.508 2.457 -0.216 -0.238 -0.733
C10 0.453 1.291 0.026 -0.648 -0.071 -1.996
C11 -0.888 -1.053 -0.451 -1.456 -1.045 -2.527
C12 -0.202 -0.474 0.164 -2.036 -0.904 -3.791
C13 -0.577 -0.012 -1.391 -1.730 0.232 -4.518
C14 -0.416 0.083 0.523 -0.874 1.180 -3.987
C15 0.493 -0.166 -0.849 -0.382 1.107 -2.687
H16 -1.521 -0.484 0.520 2.361 -2.197 5.062
H17 -4.273 0.252 5.155 0.615 -2.239 5.488
H18 -0.495 -1.106 0.254 1.273 -3.273 4.215
H19 1.130 -0.567 0.541 -0.693 0.494 1.526
H20 0.664 -0.740 -1.604 -0.356 1.957 3.659
H21 0.999 0.319 0.225 2.354 1.074 1.057
H22 -1.770 -0.049 2.216 1.817 0.406 -1.282
H23 0.158 0.076 0.161 -1.681 -1.935 -1.955
H24 0.616 0.682 0.365 -2.715 -1.686 -4.187
H25 0.502 -0.210 1.022 -2.170 0.397 -5.532
H26 0.350 0.925 -0.533 -0.687 2.038 -4.568
H27 -0.503 -0.479 -0.016 0.282 1.895 -2.306

Bond to hydrogen, length, relaxed length, force on H away from its neighbour:
C1–H16 1.139 1.088 -1.431
C1–H17 0.951 1.088 6.629
C1–H18 1.064 1.088 0.769
C4–H19 1.134 1.095 -1.212
C5–H20 1.193 1.103 -1.713
C7–H21 1.049 1.079 1.069
C8–H22 1.196 1.082 -2.836
C11–H23 1.082 1.080 -0.010
C12–H24 1.109 1.081 -0.989
C13–H25 1.118 1.080 -1.156
C14–H26 1.053 1.081 1.110
C15–H27 1.099 1.081 -0.653